Electron affinities of radicals, computed (isolated molecules, 298.15 K, machine-learned potential, ±2 kJ/mol)

radical	anion	electron affinity (kJ/mol)
CC(C)(C)c1ccccc1C[O]	CC(C)(C)c1ccccc1C[O-]	224
CC(C)(C)c1ccccc1[NH]	CC(C)(C)c1ccccc1[NH-]	167
CC(C)c1ccccc1C[NH]	CC(C)c1ccccc1C[NH-]	106
CC(C)c1ccccc1[O]	CC(C)c1ccccc1[O-]	219